Enthalpies of homolysis, computed (gas phase, 298.15 K, some bonds left out, from a machine-learned potential, ±0.02 eV)

CN(C)COO

bond,radicals formed,enthalpy of homolysis (eV)
C-H,[CH2]N(C)COO + [H],4.043
O-H,CN(C)CO[O] + [H],3.702
C-N,[CH3] + C[N]COO,3.471
C-O,[CH2]N(C)C + [O]O,2.898
O-O,CN(C)C[O] + [OH],1.933

O=CC1C=CNC=C1

bond,radicals formed,enthalpy of homolysis (eV)
C-H,O=CC1[C]=CNC=C1 + [H],4.936
C-H,O=CC1C=[C]NC=C1 + [H],4.857
C-H,O=[C]C1C=CNC=C1 + [H],3.859
N-H,O=CC1C=C[N]C=C1 + [H],3.601
C-H,O=C[C]1C=CNC=C1 + [H],2.596
C-C,[CH]=O + [CH]1C=CNC=C1,2.407

COCCC(O)([SiH3])C#N

bond,radicals formed,enthalpy of homolysis (eV)
C-C,COCC[C](O)[SiH3] + [C]#N,4.671
C-H,COC[CH]C(O)([SiH3])C#N + [H],4.399
O-H,COCCC([O])([SiH3])C#N + [H],4.369
C-H,[CH2]OCCC(O)([SiH3])C#N + [H],4.238
C-H,CO[CH]CC(O)([SiH3])C#N + [H],4.153
Si-H,COCCC(O)([SiH2])C#N + [H],4.027
C-C,[CH2]OC + [CH2]C(O)([SiH3])C#N,3.881
C-O,C[O] + [CH2]CC(O)([SiH3])C#N,3.878
C-O,[CH3] + N#CC(O)([SiH3])CC[O],3.726
C-O,COCC[C]([SiH3])C#N + [OH],3.521
C-C,[CH2]COC + N#C[C](O)[SiH3],3.363
C-Si,COCC[C](O)C#N + [SiH3],2.974

Sc1ccc2ccc(Cl)cc2n1

bond,radicals formed,enthalpy of homolysis (eV)
C-H,Sc1ccc2ccc(Cl)[c]c2n1 + [H],5.062
C-H,Sc1ccc2c[c]c(Cl)cc2n1 + [H],4.986
C-H,Sc1[c]cc2ccc(Cl)cc2n1 + [H],4.936
C-H,Sc1ccc2[c]cc(Cl)cc2n1 + [H],4.908
C-H,Sc1c[c]c2ccc(Cl)cc2n1 + [H],4.891
C-Cl,Sc1ccc2cc[c]cc2n1 + [Cl],4.196
S-H,[S]c1ccc2ccc(Cl)cc2n1 + [H],3.792
C-S,[SH] + Clc1ccc2cc[c]nc2c1,3.679

CC(=O)C=NCOC(F)(F)F

bond,radicals formed,enthalpy of homolysis (eV)
C-F,CC(=O)C=NCO[C](F)F + [F],5.570
C-O,CC(=O)C=NC[O] + F[C](F)F,4.464
C-H,CC(=O)[C]=NCOC(F)(F)F + [H],4.296
C-H,[CH2]C(=O)C=NCOC(F)(F)F + [H],4.152
C-C,[CH3] + O=[C]C=NCOC(F)(F)F,3.854
C-C,C[C]=O + [CH]=NCOC(F)(F)F,3.676
C-O,[CH2]N=CC(C)=O + [O]C(F)(F)F,3.660
C-H,CC(=O)C=N[CH]OC(F)(F)F + [H],3.512
C-N,CC(=O)C=[N] + [CH2]OC(F)(F)F,3.368

COC(=O)c1ccc2ccc(N)nc2c1

bond,radicals formed,enthalpy of homolysis (eV)
C-H,COC(=O)c1[c]c2nc(N)ccc2cc1 + [H],5.016
C-H,COC(=O)c1[c]cc2ccc(N)nc2c1 + [H],4.967
C-H,COC(=O)c1c[c]c2ccc(N)nc2c1 + [H],4.895
C-H,COC(=O)c1ccc2[c]cc(N)nc2c1 + [H],4.887
C-H,COC(=O)c1ccc2c[c]c(N)nc2c1 + [H],4.886
C-C,CO[C]=O + Nc1ccc2cc[c]cc2n1,4.664
C-N,COC(=O)c1ccc2cc[c]nc2c1 + [NH2],4.569
C-O,C[O] + Nc1ccc2ccc([C]=O)cc2n1,4.347
C-H,[CH2]OC(=O)c1ccc2ccc(N)nc2c1 + [H],4.296
N-H,COC(=O)c1ccc2ccc([NH])nc2c1 + [H],4.165
C-O,[CH3] + Nc1ccc2ccc(C([O])=O)cc2n1,3.789